**Computed conformers (isolated molecules, atoms numbered as in the SMILES, hydrogens last, ±0.1 kcal/mol)**

O=C(O)/C=N/C(=O)CC(F)(F)F

| conformer | shape | ΔE (kcal/mol) |
| --- | --- | --- |
| 1 | O1-C2-O3-H13 180°; O1-C2-C4-N5 178°; C4-N5-C6-O7 61°; N5-C6-C8-C9 53°; C6-C8-C9-F10 -73°; hydrogen bond O3-H···N5 2.10 Å | 0.00 |
| 2 | O1-C2-O3-H13 -180°; O1-C2-C4-N5 178°; C4-N5-C6-O7 -70°; N5-C6-C8-C9 -91°; C6-C8-C9-F10 60°; hydrogen bond O3-H···N5 2.10 Å | 0.32 |
| 3 | O1-C2-O3-H13 180°; O1-C2-C4-N5 179°; C4-N5-C6-O7 52°; N5-C6-C8-C9 -50°; C6-C8-C9-F10 -47°; hydrogen bond O3-H···N5 2.09 Å | 0.71 |
| 4 | O1-C2-O3-H13 -1°; O1-C2-C4-N5 180°; C4-N5-C6-O7 52°; N5-C6-C8-C9 173°; C6-C8-C9-F10 64° | 1.27 |
| 5 | O1-C2-O3-H13 180°; O1-C2-C4-N5 180°; C4-N5-C6-O7 0°; N5-C6-C8-C9 180°; C6-C8-C9-F10 -180°; hydrogen bond O3-H···N5 2.07 Å | 1.27 |

O=C(O)/C=N\C(=O)CCO

| conformer | shape | ΔE (kcal/mol) |
| --- | --- | --- |
| 1 | O1-C2-O3-H11 -1°; O1-C2-C4-N5 14°; C4-N5-C6-O7 88°; N5-C6-C8-C9 171°; C6-C8-C9-O10 66°; hydrogen bond O10-H···O7 2.13 Å | 0.00 |
| 2 | O1-C2-O3-H11 -1°; O1-C2-C4-N5 13°; C4-N5-C6-O7 83°; N5-C6-C8-C9 155°; C6-C8-C9-O10 -77°; hydrogen bond O10-H···O1 2.10 Å | 0.97 |
| 3 | O1-C2-O3-H11 3°; O1-C2-C4-N5 -161°; C4-N5-C6-O7 83°; N5-C6-C8-C9 173°; C6-C8-C9-O10 65°; hydrogen bond O10-H···O7 2.14 Å | 1.31 |
| 4 | O1-C2-O3-H11 2°; O1-C2-C4-N5 -22°; C4-N5-C6-O7 -73°; N5-C6-C8-C9 -68°; C6-C8-C9-O10 -73°; hydrogen bond O10-H···O1 1.97 Å | 1.80 |
| 5 | O1-C2-O3-H11 173°; O1-C2-C4-N5 134°; C4-N5-C6-O7 -65°; N5-C6-C8-C9 -38°; C6-C8-C9-O10 -59°; hydrogen bond O3-H···O10 1.76 Å | 3.19 |

O=C(O)/C=N/C(=O)CCc1ccccc1

| conformer | shape | ΔE (kcal/mol) |
| --- | --- | --- |
| 1 | O1-C2-O3-H16 -180°; O1-C2-C4-N5 178°; C4-N5-C6-O7 -78°; N5-C6-C8-C9 -118°; C6-C8-C9-C10 56°; hydrogen bond O3-H···N5 2.08 Å | 0.00 |
| 2 | O1-C2-O3-H16 -180°; O1-C2-C4-N5 178°; C4-N5-C6-O7 -68°; N5-C6-C8-C9 -43°; C6-C8-C9-C10 -49°; hydrogen bond O3-H···N5 2.07 Å | 0.84 |
| 3 | O1-C2-O3-H16 180°; O1-C2-C4-N5 -180°; C4-N5-C6-O7 61°; N5-C6-C8-C9 -88°; C6-C8-C9-C10 58°; hydrogen bond O3-H···N5 2.08 Å | 1.54 |
| 4 | O1-C2-O3-H16 -179°; O1-C2-C4-N5 179°; C4-N5-C6-O7 -57°; N5-C6-C8-C9 -179°; C6-C8-C9-C10 180°; hydrogen bond O3-H···N5 2.08 Å | 1.80 |

O=C(O)CC(=O)/N=C/Br

| conformer | shape | ΔE (kcal/mol) |
| --- | --- | --- |
| 1 | O1-C2-O3-H10 0°; O1-C2-C4-C5 -5°; C2-C4-C5-O6 110°; C4-C5-N7-C8 111° | 0.00 |
| 2 | O1-C2-O3-H10 0°; O1-C2-C4-C5 141°; C2-C4-C5-O6 128°; C4-C5-N7-C8 126° | 1.58 |
| 3 | O1-C2-O3-H10 3°; O1-C2-C4-C5 -95°; C2-C4-C5-O6 -4°; C4-C5-N7-C8 -134° | 1.78 |
| 4 | O1-C2-O3-H10 -3°; O1-C2-C4-C5 103°; C2-C4-C5-O6 -10°; C4-C5-N7-C8 -136° | 1.85 |
| 5 | O1-C2-O3-H10 176°; O1-C2-C4-C5 -161°; C2-C4-C5-O6 -21°; C4-C5-N7-C8 -131°; hydrogen bond O3-H···O6 1.78 Å | 1.91 |